## Conformers, calculated (gas phase, atoms numbered as in the SMILES, hydrogens last, ±0.004 eV)

### CSc1ccc2c(NN)c(CN)cc(N(C)C)c2c1

conformer,shape,energy above the lowest (eV)
1,C1-S2-C3-C4 -13°; C6-C7-N8-N9 -79°; C7-N8-N9-H26 -29°; C7-C10-C11-N12 60°; C10-C11-N12-H30 177°; hydrogen bond N8-H···N12 2.20 Å,0.000
2,C1-S2-C3-C4 179°; C6-C7-N8-N9 82°; C7-N8-N9-H26 -27°; C7-C10-C11-N12 -69°; C10-C11-N12-H30 60°,0.021
3,C1-S2-C3-C4 9°; C6-C7-N8-N9 -74°; C7-N8-N9-H26 160°; C7-C10-C11-N12 -58°; C10-C11-N12-H30 -59°,0.030
4,C1-S2-C3-C4 180°; C6-C7-N8-N9 -100°; C7-N8-N9-H26 -88°; C7-C10-C11-N12 149°; C10-C11-N12-H30 -68°,0.039
5,C1-S2-C3-C4 3°; C6-C7-N8-N9 -86°; C7-N8-N9-H26 -43°; C7-C10-C11-N12 -71°; C10-C11-N12-H30 -63°,0.040

### COc1ccc(CC(NC(C)=O)(OC)OC)cc1

conformer,shape,energy above the lowest (eV)
1,C1-O2-C3-C4 180°; C5-C6-C7-C8 95°; C6-C7-C8-N9 58°; C7-C8-N9-C10 60°; C8-N9-C10-C11 10°,0.000
2,C1-O2-C3-C4 -179°; C5-C6-C7-C8 -103°; C6-C7-C8-N9 47°; C7-C8-N9-C10 55°; C8-N9-C10-C11 -172°,0.002
3,C1-O2-C3-C4 179°; C5-C6-C7-C8 71°; C6-C7-C8-N9 53°; C7-C8-N9-C10 38°; C8-N9-C10-C11 -168°,0.014
4,C1-O2-C3-C4 2°; C5-C6-C7-C8 -83°; C6-C7-C8-N9 58°; C7-C8-N9-C10 -83°; C8-N9-C10-C11 -21°,0.017
5,C1-O2-C3-C4 0°; C5-C6-C7-C8 -105°; C6-C7-C8-N9 56°; C7-C8-N9-C10 -176°; C8-N9-C10-C11 -20°,0.079

### COC(=N)CCN

conformer,shape,energy above the lowest (eV)
1,C1-O2-C3-N4 0°; O2-C3-C5-C6 80°; C3-C5-C6-N7 64°; C5-C6-N7-H16 -66°,0.000
2,C1-O2-C3-N4 2°; O2-C3-C5-C6 -157°; C3-C5-C6-N7 -65°; C5-C6-N7-H16 -63°; hydrogen bond N4-H···N7 2.20 Å,0.007
3,C1-O2-C3-N4 -1°; O2-C3-C5-C6 64°; C3-C5-C6-N7 60°; C5-C6-N7-H16 59°,0.016
4,C1-O2-C3-N4 -1°; O2-C3-C5-C6 116°; C3-C5-C6-N7 -58°; C5-C6-N7-H16 62°,0.048
5,C1-O2-C3-N4 0°; O2-C3-C5-C6 -73°; C3-C5-C6-N7 179°; C5-C6-N7-H16 -69°,0.049